Distorted molecules: calculated forces (meV/Å, ±9) and positions (Å); atoms in the order of the SMILES, hydrogens last

## COc1ccc(NC(=O)O)cc1

Energy above the relaxed shape: 2385 meV

atom Fx Fy Fz x y z
C1 -921 1773 4266 2.020 0.142 -3.372
O2 4837 97 -6601 2.414 0.009 -1.903
C3 -9470 103 3213 1.557 0.015 -1.028
C4 1029 20 3349 0.089 0.115 -1.270
C5 7294 -626 818 -0.903 0.110 -0.214
C6 2462 -225 -4402 -0.418 -0.054 1.130
N7 -3988 -204 5346 -1.251 -0.161 2.146
C8 -2204 893 -369 -2.629 0.018 2.198
O9 2525 -902 1934 -3.431 0.298 1.281
O10 5153 -626 -1692 -3.156 -0.085 3.538
C11 -3190 1342 -4744 0.981 -0.253 1.374
C12 4268 -742 2394 1.847 -0.163 0.286
H13 -611 -1342 -649 1.314 -0.600 -3.580
H14 2110 -592 -1434 2.926 0.181 -3.837
H15 -249 119 -56 1.563 1.121 -3.463
H16 -578 219 -2150 -0.300 0.274 -2.208
H17 -4088 376 -873 -1.867 0.178 -0.414
H18 -503 113 -1179 -0.850 -0.295 3.096
H19 -3222 531 -564 -4.049 0.053 3.443
H20 1594 -545 3389 1.228 -0.357 2.334
H21 -2248 217 1 3.002 -0.288 0.461

## Nc1cc(Br)[nH]n1

Energy above the relaxed shape: 657 meV

atom Fx Fy Fz x y z
N1 4379 -912 4327 0.062 0.242 -2.102
C2 -1181 652 -4705 0.003 0.197 -0.627
C3 1027 -927 -1472 0.838 -0.495 0.209
C4 -844 755 5472 0.293 -0.267 1.377
Br5 -231 122 -1044 0.851 -0.757 3.159
N6 165 -298 -24 -0.765 0.569 1.279
N7 -122 416 -198 -0.975 0.841 -0.024
H8 193 -687 -77 0.282 -0.632 -2.516
H9 -4629 1809 -1871 -0.753 0.548 -2.401
H10 899 -544 -177 1.623 -1.140 -0.041
H11 344 -387 -231 -1.306 1.037 1.997